**Vibrations, computed (isolated molecules, harmonic)**

CCONCOc1cc(OC)c(N(N)CCN)c(Cl)c1COC, C14H25ClN4O4:

Harmonic vibrations (cm^-1): 19, 25, 32, 34, 44, 56, 66, 74, 91, 94, 100, 113, 138, 149, 170, 196, 204, 218, 225, 230, 236, 242, 260, 288, 299, 300, 311, 322, 337, 349, 368, 379, 393, 446, 461, 463, 477, 530, 542, 553, 571, 614, 678, 686, 724, 764, 817, 825, 848, 851, 862, 868, 889, 896, 902, 941, 971, 984, 996, 1035, 1063, 1075, 1100, 1111, 1114, 1146, 1147, 1153, 1170, 1182, 1184, 1185, 1189, 1192, 1223, 1226, 1245, 1252, 1264, 1287, 1300, 1311, 1315, 1328, 1332, 1353, 1385, 1396, 1401, 1416, 1420, 1428, 1433, 1455, 1462, 1473, 1477, 1487, 1491, 1497, 1506, 1507, 1510, 1510, 1512, 1519, 1524, 1528, 1534, 1620, 1642, 1667, 1690, 2990, 3002, 3020, 3027, 3027, 3034, 3037, 3045, 3047, 3068, 3068, 3094, 3100, 3102, 3112, 3129, 3132, 3135, 3157, 3259, 3473, 3484, 3502, 3556, 3586
Zero-point energy: 11.014 eV
Entropy at 298.15 K (vibrations below 60 cm^-1 counted as 60): 725.9 J/(mol K)
Rotational constants (GHz): 0.310, 0.171, 0.139

CCONc1c(OC(=O)c2ncncn2)ccn1C#N, C11H10N6O3:

Harmonic vibrations (cm^-1): 12, 19, 25, 46, 58, 80, 91, 100, 135, 158, 161, 186, 228, 269, 299, 313, 346, 364, 398, 429, 450, 484, 493, 503, 572, 611, 621, 665, 694, 712, 720, 732, 782, 788, 810, 845, 857, 866, 894, 911, 980, 983, 1007, 1044, 1060, 1069, 1111, 1125, 1154, 1174, 1192, 1201, 1228, 1251, 1281, 1330, 1350, 1364, 1377, 1394, 1421, 1423, 1448, 1466, 1488, 1492, 1497, 1516, 1537, 1594, 1600, 1647, 1811, 2311, 3045, 3052, 3106, 3123, 3138, 3200, 3203, 3270, 3291, 3524
Zero-point energy: 5.926 eV
Entropy at 298.15 K (vibrations below 60 cm^-1 counted as 60): 581.6 J/(mol K)
Rotational constants (GHz): 0.666, 0.186, 0.154

CCONc1ccc(C)c2cnc(C)cc12, C13H16N2O:

Harmonic vibrations (cm^-1): 39, 48, 75, 95, 111, 124, 154, 176, 190, 231, 257, 269, 293, 317, 339, 369, 429, 445, 475, 494, 502, 544, 588, 626, 672, 711, 733, 751, 796, 821, 837, 864, 876, 889, 923, 943, 954, 982, 1028, 1045, 1064, 1066, 1077, 1080, 1114, 1162, 1173, 1192, 1219, 1233, 1290, 1293, 1319, 1350, 1361, 1396, 1411, 1418, 1424, 1428, 1455, 1473, 1483, 1488, 1493, 1494, 1504, 1509, 1510, 1524, 1535, 1636, 1644, 1671, 3030, 3035, 3047, 3051, 3074, 3096, 3118, 3127, 3133, 3136, 3136, 3168, 3176, 3191, 3221, 3511
Zero-point energy: 7.300 eV
Entropy at 298.15 K (vibrations below 60 cm^-1 counted as 60): 518.8 J/(mol K)
Rotational constants (GHz): 0.786, 0.343, 0.243

CCOc1[nH]c([C@H](C)O)nc1[Si](C)(C)C, C10H20N2O2Si:

Harmonic vibrations (cm^-1): 12, 31, 45, 60, 74, 90, 108, 148, 152, 165, 169, 182, 183, 194, 205, 238, 254, 260, 267, 299, 329, 388, 403, 435, 463, 495, 504, 560, 640, 671, 678, 699, 706, 709, 741, 767, 778, 786, 819, 864, 866, 870, 913, 920, 1007, 1062, 1074, 1121, 1138, 1146, 1157, 1184, 1196, 1217, 1285, 1286, 1292, 1301, 1309, 1366, 1383, 1402, 1414, 1432, 1446, 1456, 1460, 1461, 1467, 1469, 1471, 1478, 1492, 1499, 1506, 1509, 1531, 1576, 1614, 2987, 3024, 3027, 3028, 3028, 3037, 3052, 3074, 3107, 3110, 3113, 3115, 3116, 3116, 3117, 3134, 3140, 3140, 3666, 3698
Zero-point energy: 8.008 eV
Entropy at 298.15 K (vibrations below 60 cm^-1 counted as 60): 597.7 J/(mol K)
Rotational constants (GHz): 0.612, 0.379, 0.262

CCOc1[nH]c(NC(=O)c2ccccc2SC)c2c1NCC2, C16H19N3O2S:

Harmonic vibrations (cm^-1): 17, 24, 39, 48, 68, 87, 96, 108, 120, 140, 150, 168, 178, 207, 214, 254, 267, 274, 280, 289, 312, 334, 393, 429, 434, 478, 497, 522, 566, 572, 604, 616, 628, 636, 662, 675, 691, 714, 720, 724, 754, 765, 797, 809, 817, 884, 891, 901, 921, 946, 958, 980, 983, 997, 1010, 1048, 1057, 1066, 1079, 1083, 1120, 1137, 1144, 1174, 1178, 1183, 1196, 1204, 1229, 1246, 1268, 1299, 1307, 1318, 1327, 1331, 1355, 1357, 1393, 1418, 1427, 1467, 1473, 1474, 1487, 1494, 1496, 1498, 1503, 1513, 1516, 1522, 1547, 1605, 1635, 1658, 1697, 1713, 3003, 3032, 3038, 3041, 3052, 3092, 3105, 3108, 3120, 3134, 3148, 3154, 3187, 3197, 3206, 3214, 3519, 3556, 3613
Zero-point energy: 9.076 eV
Entropy at 298.15 K (vibrations below 60 cm^-1 counted as 60): 633.3 J/(mol K)
Rotational constants (GHz): 0.515, 0.139, 0.116